Conformers, calculated (gas phase, atoms numbered as in the SMILES, hydrogens last, ±0.4 kJ/mol)

C#CC/C=C/C=C/C(=C)C

| conformer | shape | relative energy (kJ/mol) |
| --- | --- | --- |
| 1 | C2-C3-C4-C5 0°; C4-C5-C6-C7 -180°; C6-C7-C8-C9 -180° | 0.00 |
| 2 | C2-C3-C4-C5 -120°; C4-C5-C6-C7 -179°; C6-C7-C8-C9 -180° | 2.41 |
| 3 | C2-C3-C4-C5 0°; C4-C5-C6-C7 179°; C6-C7-C8-C9 -34° | 13.00 |
| 4 | C2-C3-C4-C5 0°; C4-C5-C6-C7 31°; C6-C7-C8-C9 -180° | 13.10 |
| 5 | C2-C3-C4-C5 -123°; C4-C5-C6-C7 -31°; C6-C7-C8-C9 180° | 15.27 |

C#CC/C=C/C=C\C(=C)C

| conformer | shape | relative energy (kJ/mol) |
| --- | --- | --- |
| 1 | C2-C3-C4-C5 1°; C4-C5-C6-C7 -180°; C6-C7-C8-C9 180° | 0.00 |
| 2 | C2-C3-C4-C5 2°; C4-C5-C6-C7 175°; C6-C7-C8-C9 -45° | 3.00 |
| 3 | C2-C3-C4-C5 121°; C4-C5-C6-C7 180°; C6-C7-C8-C9 -180° | 3.92 |
| 4 | C2-C3-C4-C5 -125°; C4-C5-C6-C7 -176°; C6-C7-C8-C9 47° | 5.44 |
| 5 | C2-C3-C4-C5 -123°; C4-C5-C6-C7 176°; C6-C7-C8-C9 -46° | 5.54 |

C#CC/C=C\C=C/C(=C)C

| conformer | shape | relative energy (kJ/mol) |
| --- | --- | --- |
| 1 | C2-C3-C4-C5 -120°; C4-C5-C6-C7 -178°; C6-C7-C8-C9 -179° | 0.00 |
| 2 | C2-C3-C4-C5 122°; C4-C5-C6-C7 171°; C6-C7-C8-C9 -45° | 0.35 |
| 3 | C2-C3-C4-C5 -126°; C4-C5-C6-C7 173°; C6-C7-C8-C9 -46° | 0.79 |
| 4 | C2-C3-C4-C5 -127°; C4-C5-C6-C7 -58°; C6-C7-C8-C9 163° | 9.82 |
| 5 | C2-C3-C4-C5 -140°; C4-C5-C6-C7 -49°; C6-C7-C8-C9 -44° | 10.91 |